Bonds broken and formed, computed (gas phase, 298.15 K, bond dissociation enthalpies in kJ/mol, from a machine-learned potential, ±2 kJ/mol)

CS(=O)(=O)NCC(=O)O + F (hydrogen fluoride) → O=C(O)F + CNS(C)(=O)=O; broken C-C in CS(=O)(=O)NCC(=O)O 365, F-H in F (hydrogen fluoride) 570; formed C-F in O=C(O)F 509, C-H in CNS(C)(=O)=O 399; ΔH 935 - 908 = 27 kJ/mol

O=Cc1ccc(O)nn1 + Cl (hydrogen chloride) → O=Cc1ccc(Cl)nn1 + O (water); broken C-O in O=Cc1ccc(O)nn1 490, Cl-H in Cl (hydrogen chloride) 431; formed C-Cl in O=Cc1ccc(Cl)nn1 389, O-H in O (water) 496; ΔH 921 - 885 = 36 kJ/mol